Electron affinities of radicals, computed (isolated molecules, 298.15 K, from a machine-learned potential, ±0.5 kcal/mol)

radical,anion,electron affinity (kcal/mol)
CC(=O)[CH]C(C)CC(C)(C)C,CC(=O)[CH-]C(C)CC(C)(C)C,40.6
[CH2]C(=O)CC(C)CC(C)(C)C,[CH2-]C(=O)CC(C)CC(C)(C)C,43.7
CSSCCC[O],CSSCCC[O-],49.0
CO[CH]C(=O)C(=O)c1ccc(Cl)cc1,CO[CH-]C(=O)C(=O)c1ccc(Cl)cc1,51.6
CC(=O)Oc1ccc(C[O])nn1,CC(=O)Oc1ccc(C[O-])nn1,59.8
[CH2]C(=O)Oc1ccc(CO)nn1,[CH2-]C(=O)Oc1ccc(CO)nn1,61.1
[C]#CC=CCc1ccc(C#N)cc1,[C-]#CC=CCc1ccc(C#N)cc1,81.2